Conformers, calculated (isolated molecules, atoms numbered as in the SMILES, hydrogens last, ±0.1 kcal/mol)

**C=C[C@@H](OC(C)=O)S/C=C\C**

| conformer | shape | relative energy (kcal/mol) |
| --- | --- | --- |
| 1 | C1-C2-C3-O4 -4°; C2-C3-O4-C5 -152°; C3-O4-C5-C6 -175°; C2-C3-S8-C9 -58°; C3-S8-C9-C10 -154° | 0.00 |
| 2 | C1-C2-C3-O4 -2°; C2-C3-O4-C5 -152°; C3-O4-C5-C6 -175°; C2-C3-S8-C9 -55°; C3-S8-C9-C10 159° | 0.12 |
| 3 | C1-C2-C3-O4 -4°; C2-C3-O4-C5 -137°; C3-O4-C5-C6 -178°; C2-C3-S8-C9 163°; C3-S8-C9-C10 157° | 0.21 |
| 4 | C1-C2-C3-O4 127°; C2-C3-O4-C5 -137°; C3-O4-C5-C6 -178°; C2-C3-S8-C9 174°; C3-S8-C9-C10 151° | 0.75 |

**C=C(C)COC(=O)C[C@@H]1CO1**

| conformer | shape | relative energy (kcal/mol) |
| --- | --- | --- |
| 1 | C1-C2-C4-O5 123°; C2-C4-O5-C6 177°; C4-O5-C6-O7 0°; O5-C6-C8-C9 -178°; C6-C8-C9-C10 -95° | 0.00 |
| 2 | C1-C2-C4-O5 -122°; C2-C4-O5-C6 -179°; C4-O5-C6-O7 1°; O5-C6-C8-C9 -159°; C6-C8-C9-C10 153° | 0.05 |
| 3 | C1-C2-C4-O5 122°; C2-C4-O5-C6 172°; C4-O5-C6-O7 3°; O5-C6-C8-C9 106°; C6-C8-C9-C10 35° | 0.09 |
| 4 | C1-C2-C4-O5 124°; C2-C4-O5-C6 167°; C4-O5-C6-O7 2°; O5-C6-C8-C9 25°; C6-C8-C9-C10 140° | 0.15 |
| 5 | C1-C2-C4-O5 0°; C2-C4-O5-C6 -180°; C4-O5-C6-O7 1°; O5-C6-C8-C9 -179°; C6-C8-C9-C10 -94° | 0.22 |